**Vibrations of CC(=O)CC(=O)C(=O)C1CCC1, C9H12O3, calculated (gas phase, harmonic)**

Harmonic vibrations (cm^-1): 27, 37, 43, 80, 115, 131, 134, 140, 233, 295, 309, 345, 438, 456, 506, 571, 614, 617, 724, 759, 786, 839, 860, 887, 916, 943, 965, 975, 996, 1029, 1050, 1095, 1136, 1188, 1199, 1212, 1231, 1248, 1265, 1270, 1280, 1293, 1341, 1395, 1401, 1435, 1473, 1485, 1490, 1493, 1520, 1754, 1767, 1781, 3044, 3064, 3072, 3076, 3078, 3091, 3116, 3122, 3125, 3139, 3148, 3166
Zero-point energy: 122.7 kcal/mol
Entropy at 298.15 K (vibrations below 60 cm^-1 counted as 60): 473.3 J/(mol K)
Rotational constants (GHz): 1.660, 0.585, 0.546